Geometry, calculated (isolated molecules, Å, at the energy minimum)

34
C10H13ClN4O5S
C -3.14 0.23 2.23
H 0.48 1.74 -4.23
C 3.53 -2.28 -1.85
C 0.18 0.67 -0.58
C 1.12 -1.24 -1.87
C 2.25 0.96 -1.97
O -2.09 -0.55 1.84
H -5.59 1.02 2.90
C -1.50 0.26 0.93
H -0.50 0.85 -1.40
H 3.63 -2.02 -0.79
H 0.38 -1.02 -2.62
O -0.42 -0.23 0.36
C -4.99 0.60 3.70
H 3.28 1.14 -1.69
S 0.91 -2.85 -1.11
Cl 1.93 -2.78 -4.00
H 2.82 1.59 0.54
H 1.65 0.78 1.61
N 1.90 1.54 -3.05
O 4.46 -2.59 -2.55
O 0.58 1.26 -3.40
H 3.35 0.28 1.60
H -3.59 -0.96 3.76
N -2.08 1.40 0.76
O 2.31 -0.36 0.01
C 2.53 0.64 0.99
C 1.47 0.01 -1.06
H -4.52 1.43 4.24
H -5.63 0.04 4.37
C 2.10 -2.26 -2.34
N -3.18 1.38 1.65
N -4.01 -0.31 3.12
H 0.38 1.63 -0.09

Structure: CNc1nnc(OC[C@@](/C=N\O)(OC)[C@@H]2S[C@]2(Cl)C=O)o1

16
C5H7NO3
C 0.14 0.82 -0.48
C -1.57 -2.49 0.77
O -3.33 -1.84 -0.73
H -2.21 -3.34 0.96
C 1.97 2.39 -0.46
O -1.62 -0.48 -0.65
H -0.60 -2.81 0.40
O 3.16 2.91 -0.10
C 1.43 1.26 -0.00
H -0.39 1.40 -1.22
H -1.39 -1.93 1.69
H 1.48 3.01 -1.20
C -2.25 -1.62 -0.24
H 1.93 0.65 0.74
H 3.57 2.34 0.56
N -0.36 -0.27 -0.03

Structure: CC(=O)O/N=C/C=C/O

16
C5H7NO3
C 2.16 0.32 -1.49
H 2.01 0.42 0.70
C 1.54 0.13 -2.68
H 2.09 0.17 -3.61
H 3.22 0.51 -1.49
H -1.51 -0.98 3.15
H -1.85 0.74 3.03
C 1.47 0.26 -0.23
H -0.19 -0.15 -1.97
O -2.31 -0.44 0.20
H -3.12 -0.44 2.63
N 0.20 0.03 -0.22
C -2.06 -0.23 2.59
O 0.25 -0.12 -2.85
C -1.62 -0.24 1.15
O -0.28 0.02 1.10

Structure: CC(=O)O/N=C/C=C\O

16
C5H7NO3
H 2.27 -1.21 1.93
O -2.49 0.62 -3.26
C 0.43 0.30 -1.03
C -0.95 0.29 -1.45
C 0.26 -0.56 2.29
N 0.90 0.05 0.13
H 1.87 -0.76 3.62
H -0.50 0.85 -3.45
H 2.12 0.48 2.36
O -0.15 -0.27 1.02
H -1.72 0.03 -0.74
H 1.19 0.56 -1.76
C -1.26 0.59 -2.72
C 1.73 -0.51 2.57
O -0.59 -0.84 3.08
H -3.14 0.39 -2.59

Structure: CC(=O)O/N=C\C=C\O

18
C8H8FN
H -0.04 2.01 -1.50
C 1.91 2.01 -0.74
C -1.31 -1.50 0.18
F 0.48 -1.03 3.28
H -1.28 -2.51 2.09
H 2.21 2.87 -1.33
N -1.27 -0.24 -1.89
C 0.58 0.20 1.28
C 0.66 1.54 -0.82
H -2.05 -2.17 -0.25
C -0.89 -1.71 1.49
C 0.06 -0.85 2.01
H -1.77 -1.03 -2.27
H 2.65 1.56 -0.10
C -0.80 -0.46 -0.59
H -0.56 0.06 -2.54
H 1.29 0.87 1.74
C 0.15 0.41 -0.03

Structure: C=Cc1cc(F)ccc1N